Electron affinities of radicals (calculated, gas phase, 298.15 K, ±0.5 kcal/mol)

radical	anion	electron affinity (kcal/mol)
[CH2]C(=O)N1CCCC1	[CH2-]C(=O)N1CCCC1	34.2
[NH]C1CSC(C(=O)O)C1	[NH-]C1CSC(C(=O)O)C1	37.1
NC1CS[C](C(=O)O)C1	NC1CS[C-](C(=O)O)C1	34.5
NC1CSC(C([O])=O)C1	NC1CSC(C(=O)[O-])C1	80.4
[NH]Cc1cccc(N)n1	[NH-]Cc1cccc(N)n1	21.2
[NH]c1cccc(CN)n1	[NH-]c1cccc(CN)n1	49.4
C=CC([O])NC(C)=O	C=CC([O-])NC(C)=O	64.4
C=CC(O)[N]C(C)=O	C=CC(O)[N-]C(C)=O	72.4
[CH2]C(=O)NC(O)C=C	C=CC(O)NC([CH2-])=O	48.1
[NH]C(=O)C=CCC1CC1	[NH-]C(=O)C=CCC1CC1	66.9
CC(C)([O])C#N	CC(C)([O-])C#N	65.2
CCC#CCC([NH])=O	CCC#CCC([NH-])=O	67.7
[O]C1CCC(Br)CC1	[O-]C1CCC(Br)CC1	52.6